# Enthalpies of isomers of C8H12N2, computed (gas phase, 298.15 K, ±0.8 kJ/mol)

isomer	relative enthalpy (kJ/mol)
N#C[C@H]1C=CCC[C@@H]1CN	0.0
N#C[C@H]1C=CCC[C@H]1CN	0.3